Geometry (computed, isolated molecules, Å, at the energy minimum)

C=C/C=C\C=C/NC(C)=O, C8H11NO:

Rotational constants (GHz): 5.598, 0.411, 0.384

21
C8H11NO
C -3.3077 0.9694 -3.2424
C -2.5056 0.4050 -2.3291
C -1.4285 1.1254 -1.6804
C -0.5813 0.6276 -0.7523
C -0.5832 -0.7207 -0.2320
C 0.2635 -1.1954 0.6997
N 1.2711 -0.4625 1.3126
C 2.1102 -1.0125 2.2541
C 3.1739 -0.0823 2.7772
O 2.0123 -2.1664 2.6149
H -3.1759 2.0025 -3.5360
H -4.1063 0.4151 -3.7117
H -2.6670 -0.6306 -2.0594
H -1.3053 2.1601 -1.9787
H 0.1669 1.3137 -0.3714
H -1.3127 -1.4210 -0.6096
H 0.2175 -2.2149 1.0491
H 1.4034 0.5008 1.0667
H 4.1132 -0.3146 2.2775
H 3.3028 -0.2657 3.8394
H 2.9387 0.9670 2.6118

C=C/C=C\C=C/O, C6H8O:

Rotational constants (GHz): 12.421, 1.015, 0.939

15
C6H8O
C 1.4307 1.2370 -2.4810
C 0.9654 0.8581 -1.2827
C -0.0690 -0.1446 -1.1240
C -0.5885 -0.5725 0.0474
C -0.2165 -0.1152 1.3683
C -0.7516 -0.5652 2.5153
O -1.7161 -1.5086 2.6520
H 1.0432 0.7992 -3.3915
H 2.2016 1.9868 -2.5762
H 1.3755 1.3173 -0.3925
H -0.4499 -0.5815 -2.0396
H -1.3596 -1.3326 -0.0257
H 0.5448 0.6431 1.4688
H -0.4380 -0.1883 3.4765
H -1.9721 -1.8330 1.7851

C=C/C=C\C=C\O, C6H8O:

Rotational constants (GHz): 10.119, 0.982, 0.895

15
C6H8O
C 0.7218 1.8055 2.4308
C 0.4957 1.1084 1.3089
C -0.4097 -0.0219 1.2451
C -0.6748 -0.7645 0.1499
C -0.1148 -0.5838 -1.1718
C -0.4511 -1.3903 -2.1881
O 0.0107 -1.3119 -3.4608
H 0.2257 1.5470 3.3569
H 1.4030 2.6429 2.4465
H 1.0131 1.4001 0.4035
H -0.9107 -0.2833 2.1694
H -1.3767 -1.5840 0.2549
H 0.5912 0.2192 -1.3484
H -1.1501 -2.2062 -2.0709
H 0.6265 -0.5772 -3.5257

C=C/C=C\C=C/OC, C7H10O:

Rotational constants (GHz): 11.506, 0.681, 0.646

18
C7H10O
C -0.1921 2.0524 -3.5002
C -0.2488 1.5434 -2.2614
C 0.3187 0.2578 -1.9062
C 0.2974 -0.3082 -0.6798
C -0.2864 0.2693 0.5106
C -0.2968 -0.3451 1.7037
O 0.2239 -1.5830 1.8842
C 0.2840 -1.9905 3.2405
H 0.2927 1.5123 -4.3026
H -0.6260 3.0124 -3.7355
H -0.7437 2.1149 -1.4864
H 0.7967 -0.2883 -2.7111
H 0.7550 -1.2810 -0.5586
H -0.7496 1.2437 0.4722
H -0.7380 0.1160 2.5802
H 0.6556 -3.0094 3.2448
H -0.7063 -1.9640 3.6983
H 0.9637 -1.3528 3.8073

C=C/C=C\C=C/OC(C)=O, C8H10O2:

Rotational constants (GHz): 5.511, 0.431, 0.400

20
C8H10O2
C 2.0210 -3.7350 1.7064
C 1.7229 -2.5710 1.1133
C 0.3775 -2.0323 1.0678
C 0.0030 -0.8704 0.4908
C 0.8867 0.0522 -0.1898
C 0.4943 1.1975 -0.7588
O -0.8325 1.5684 -0.7197
C -1.1640 2.7470 -1.3215
C -2.6327 2.9975 -1.1849
O -0.3711 3.4574 -1.8728
H 1.2534 -4.3297 2.1839
H 3.0315 -4.1142 1.7267
H 2.5187 -2.0050 0.6466
H -0.3877 -2.6319 1.5466
H -1.0413 -0.5921 0.5329
H 1.9411 -0.1692 -0.2611
H 1.1486 1.8870 -1.2666
H -3.1852 2.1862 -1.6542
H -2.8812 3.9419 -1.6542
H -2.9031 3.0159 -0.1313

C=C/C=C\C=C\OC(C)=O, C8H10O2:

Rotational constants (GHz): 5.114, 0.408, 0.379

20
C8H10O2
C 1.1976 -3.8200 2.2078
C 0.8323 -2.6927 1.5823
C -0.0157 -1.6886 2.1947
C -0.4199 -0.5349 1.6234
C -0.0844 -0.0814 0.2909
C -0.5388 1.0842 -0.1777
O -0.1988 1.4799 -1.4520
C -0.6878 2.6789 -1.8801
C -0.2268 2.9520 -3.2768
O -1.3838 3.3895 -1.2102
H 0.8665 -4.0305 3.2161
H 1.8308 -4.5505 1.7274
H 1.1852 -2.5191 0.5736
H -0.3473 -1.8989 3.2047
H -1.0557 0.1238 2.2031
H 0.5431 -0.6866 -0.3488
H -1.1699 1.7694 0.3677
H -0.5553 2.1490 -3.9330
H -0.6319 3.9002 -3.6098
H 0.8606 2.9763 -3.3033